## Calculated bonds broken and formed (gas phase, 298.15 K, bond dissociation enthalpies in kcal/mol, ±0.5 kcal/mol)

O=Cc1ccc(F)nc1 + S (hydrogen sulfide) → Fc1ccc(S)cn1 + C=O (formaldehyde)
Broken: C-C in O=Cc1ccc(F)nc1 100.1, S-H in S (hydrogen sulfide) 90.9
Formed: C-S in Fc1ccc(S)cn1 88.4, C-H in C=O (formaldehyde) 88.1
ΔH = 191.0 - 176.5 = 14.5 kcal/mol